Reaction enthalpies from bond strengths (computed, gas phase, 298.15 K, bond dissociation enthalpies in kcal/mol, ±0.5 kcal/mol)

CS(=O)C=C[N+](=O)[O-] + N -> CS(=O)C=CN + O=[NH+][O-]; broken C-N in CS(=O)C=C[N+](=O)[O-] 68.1, N-H in N 107.2; formed C-N in CS(=O)C=CN 106.2, N-H in O=[NH+][O-] 70.4; ΔH 175.3 - 176.6 = -1.3 kcal/mol

FC(F)(F)OC1C=N1 + CCl -> COC(F)(F)F + ClC1C=N1; broken O-C in FC(F)(F)OC1C=N1 104.4, C-Cl in CCl 83.6; formed O-C in COC(F)(F)F 97.3, C-Cl in ClC1C=N1 88.4; ΔH 188.0 - 185.7 = 2.3 kcal/mol

CC(C)CC(=O)CCl + OO -> O=C(O)CCl + CC(C)CO; broken C-C in CC(C)CC(=O)CCl 84.5, O-O in OO 50.1; formed C-O in O=C(O)CCl 107.3, C-O in CC(C)CO 94.4; ΔH 134.6 - 201.7 = -67.1 kcal/mol